Reaction energies, computed (isolated molecules, 298.15 K, ±0.8 kcal/mol):

reaction: reaction enthalpy (kcal/mol)
CC(C)(C)c1ccc2ccc(O)cc2n1 + nitric acid, O[N+](=O)[O-] → CC(C)(C)c1ccc2c([N+](=O)[O-])cc(O)cc2n1 + water, O: -26.4
CC(C)(C)c1ccc2ccc(O)cc2n1 + methane, C → isobutane, CC(C)C + Cc1ccc2ccc(O)cc2n1: 3.6
CN(C)c1cc(N)cc([N+](=O)[O-])c1 + chlorine, ClCl → CN(C)c1cc(N)cc([N+](=O)[O-])c1Cl + hydrogen chloride, Cl: -19.3
CN(C)c1cc(N)cc([N+](=O)[O-])c1 + 3 hydrogen, [H][H] → CN(C)c1cc(N)cc(N)c1 + 2 water, O: -107.8
CC(=O)Oc1ccc2ccc(Br)cc2n1 + methane, C → ethane, CC + O=COc1ccc2ccc(Br)cc2n1: 9.4
CC(=O)Oc1ccc2ccc(Br)cc2n1 + hydrogen chloride, Cl → CC(=O)Oc1ccc2ccc(Cl)cc2n1 + hydrogen bromide, Br: 1.0
C#CCNc1cccc(C)c1 + chlorine, ClCl → C#CCNc1ccc(Cl)c(C)c1 + hydrogen chloride, Cl: -30.1
C#CCNc1cccc(C)c1 + chlorine, ClCl → C#CCNc1cccc(CCl)c1 + hydrogen chloride, Cl: -27.5
Cc1ccc(C=CC(O)C(C)C)cc1 + hydrogen, [H][H] → Cc1ccc(CCC(O)C(C)C)cc1: -25.7
Cc1ccc(C=CC(O)C(C)C)cc1 + hydrogen chloride, Cl → Cc1ccc(C(Cl)CC(O)C(C)C)cc1: -12.1
COC(=O)C(C)=C[SiH3] + hydrogen bromide, Br → COC(=O)C(C)C([SiH3])Br: -11.6
COC(=O)C(C)=C[SiH3] + hydrogen chloride, Cl → COC(=O)C(C)(Cl)C[SiH3]: -10.3
CCC1CCC(=O)C(S)C1 + hydrogen cyanide, C#N → CCC1CCC(O)(C#N)C(S)C1: -16.1
CCC1CCC(=O)C(S)C1 + chlorine, ClCl → CCC1CC(S)C(=O)CC1Cl + hydrogen chloride, Cl: -30.7
CC(=O)CC(=O)F + methane, C → CC(=O)F + acetone, CC(C)=O: -1.3
CC(=O)CC(=O)F + hydrogen, [H][H] → CC(O)CC(=O)F: -17.4
COP(=O)(OC)OC1CCCC(Br)C1 + water, O → COP(=O)(O)OC + OC1CCCC(Br)C1: 3.3
COP(=O)(OC)OC1CCCC(Br)C1 + chlorine, ClCl → COP(=O)(OC)OC1CCCC(Cl)(Br)C1 + hydrogen chloride, Cl: -28.0
C#Cc1cc2cccc(CC)c2[nH]1 + chlorine, ClCl → C#Cc1cc2cccc(C(C)Cl)c2[nH]1 + hydrogen chloride, Cl: -31.3
C#Cc1cc2cccc(CC)c2[nH]1 + hydrogen, [H][H] → C=Cc1cc2cccc(CC)c2[nH]1: -42.7
CC(=O)CCC(=O)CC(O)Oc1ccccc1 + methanol, CO → COC(C)(O)CCC(=O)CC(O)Oc1ccccc1: -5.3
CC(=O)CCC(=O)CC(O)Oc1ccccc1 + hydrogen, [H][H] → CC(=O)CCC(O)CC(O)Oc1ccccc1: -13.0